Conformers of C[C@@H](C=O)Sc1nc(OC(F)(F)F)nn1/C=N/O, calculated (gas phase, atoms numbered as in the SMILES, hydrogens last, machine-learned potential, ±0.4 kJ/mol):

conformer	shape	relative energy (kJ/mol)
1	C1-C2-C3-O4 -2°; C1-C2-S5-C6 159°; C2-S5-C6-N7 -1°; N7-C8-O9-C10 9°; C8-O9-C10-F11 57°	0.00
2	C1-C2-C3-O4 -28°; C1-C2-S5-C6 -72°; C2-S5-C6-N7 -8°; N7-C8-O9-C10 -2°; C8-O9-C10-F11 62°	2.51
3	C1-C2-C3-O4 118°; C1-C2-S5-C6 75°; C2-S5-C6-N7 6°; N7-C8-O9-C10 7°; C8-O9-C10-F11 59°	3.33
4	C1-C2-C3-O4 -179°; C1-C2-S5-C6 -73°; C2-S5-C6-N7 -4°; N7-C8-O9-C10 6°; C8-O9-C10-F11 59°	6.78